**Reaction thermochemistry, calculated (gas phase, 298.15 K, from a machine-learned potential, ±0.02 eV)**

reaction	type	reaction enthalpy (eV)	ΔG (eV)
CC(C)(CO)CO + chlorine, ClCl ⇌ CC(C)(CO)C(O)Cl + hydrogen chloride, Cl	chlorination of a saturated carbon	-1.432	-1.425
CC(C)(CO)CO ⇌ CC(C)(C=O)CO + hydrogen, [H][H]	loss of hydrogen from the alcohol	0.722	0.332
CC(C)(CS)C(=O)O + chlorine, ClCl ⇌ CC(CS)(CCl)C(=O)O + hydrogen chloride, Cl	chlorination of a saturated carbon	-1.204	-1.182
CC(C)(CS)C(=O)O + methane, C ⇌ acetic acid, CC(=O)O + CC(C)CS	exchange of groups with methane	0.168	0.026
CC(C)(CS)C(F)(F)F + methane, C ⇌ CC(C)(C)CS + fluoroform, FC(F)F	exchange of groups with methane	0.360	0.279
CC(C)(CS)C(F)(F)F + chlorine, ClCl ⇌ CC(CS)(CCl)C(F)(F)F + hydrogen chloride, Cl	chlorination of a saturated carbon	-1.102	-1.066
CC(C)(CS)C(N)=O + chlorine, ClCl ⇌ CC(C)(C(N)=O)C(S)Cl + hydrogen chloride, Cl	chlorination of a saturated carbon	-1.159	-1.128
CC(C)(CS)C(N)=O + methane, C ⇌ CC(C)CS + acetamide, CC(N)=O	exchange of groups with methane	0.216	0.039
CC(C)(Cl)CBr ⇌ C=C(C)CBr + hydrogen chloride, Cl	loss of hydrogen chloride	0.754	0.263
CC(C)(Cl)CBr + water, O ⇌ CC(C)(O)CBr + hydrogen chloride, Cl	exchange of chlorine for hydroxyl	0.138	0.162
CC(C)(Cl)CCO + chlorine, ClCl ⇌ CC(Cl)(CCl)CCO + hydrogen chloride, Cl	chlorination of a saturated carbon	-1.231	-1.201
CC(C)(Cl)CCO ⇌ C=C(C)CCO + hydrogen chloride, Cl	loss of hydrogen chloride	0.698	0.205
CC(C)(Cl)CF + chlorine, ClCl ⇌ CC(C)(Cl)C(F)Cl + hydrogen chloride, Cl	chlorination of a saturated carbon	-1.259	-1.225
CC(C)(Cl)CF + methane, C ⇌ CC(C)(C)Cl + fluoromethane, CF	exchange of groups with methane	0.219	0.196
CC(C)(Cl)CN + chlorine, ClCl ⇌ CC(C)(Cl)C(N)Cl + hydrogen chloride, Cl	chlorination of a saturated carbon	-1.441	-1.404
CC(C)(Cl)CN + water, O ⇌ CC(C)(O)CN + hydrogen chloride, Cl	exchange of chlorine for hydroxyl	0.139	0.169